**Reaction enthalpies from bond strengths, calculated (isolated molecules, 298.15 K, bond dissociation enthalpies in kJ/mol, from a machine-learned potential, ±3 kJ/mol)**

Cc1ccc(F)cc1NOC(F)(F)F + CCl → C + Cc1c(Cl)cc(F)cc1NOC(F)(F)F; broken H-C in Cc1ccc(F)cc1NOC(F)(F)F 473.5, C-Cl in CCl 349.7; formed H-C in C 438.0, C-Cl in Cc1c(Cl)cc(F)cc1NOC(F)(F)F 401.7; ΔH 823.2 - 839.7 = -16.5 kJ/mol

Cc1ccc(NN)c(COC(F)(F)F)c1 + N → NCOC(F)(F)F + Cc1ccc(NN)cc1; broken C-C in Cc1ccc(NN)c(COC(F)(F)F)c1 435.1, N-H in N 448.6; formed C-N in NCOC(F)(F)F 386.9, C-H in Cc1ccc(NN)cc1 470.9; ΔH 883.7 - 857.8 = 25.9 kJ/mol